Distorted molecules, calculated positions (Å) and forces (kcal/mol/Å, ±0.2). Atoms in the order of the SMILES, hydrogens last

C=C(C)/C=C/C=C\C=C/[C@H]1CO1

Energy above the relaxed shape: 12.9 kcal/mol

atom x y z Fx Fy Fz
C1 2.936 -1.298 -3.799 55.7 4.3 -2.6
C2 2.527 -0.828 -2.619 5.9 12.7 20.6
C3 3.490 -0.272 -1.570 7.5 -53.7 -20.6
C4 1.124 -0.826 -2.294 -31.4 -4.2 -2.6
C5 0.562 -0.361 -1.137 -7.2 -29.0 -45.4
C6 -0.872 -0.474 -0.950 29.7 60.2 102.0
C7 -1.502 0.015 0.198 1.2 -19.3 -30.0
C8 -0.910 0.608 1.366 84.0 -15.9 -38.5
C9 -1.449 1.013 2.489 -30.3 24.3 46.9
C10 -2.899 0.991 2.743 -36.8 -1.8 -9.8
C11 -3.464 0.842 4.098 33.6 -3.5 3.4
O12 -3.466 2.118 3.498 9.6 -5.1 -9.0
H13 2.289 -1.697 -4.535 -15.6 -6.1 -10.8
H14 4.032 -1.291 -4.056 -29.9 -0.6 6.8
H15 3.287 0.726 -1.339 -8.7 35.6 9.0
H16 4.508 -0.356 -1.959 -2.2 2.6 2.9
H17 3.436 -0.886 -0.656 -0.8 7.2 -5.8
H18 0.438 -1.251 -3.066 13.7 8.4 14.3
H19 1.230 0.006 -0.402 3.1 10.0 18.4
H20 -1.473 -0.821 -1.695 -30.1 -25.0 -46.0
H21 -2.566 -0.099 0.261 -10.7 -2.2 -6.7
H22 0.217 0.667 1.326 -28.8 1.4 1.4
H23 -0.848 1.455 3.307 -7.2 -9.3 -15.2
H24 -3.584 0.668 1.907 21.8 10.4 21.6
H25 -2.736 0.690 4.909 -9.9 5.0 -5.4
H26 -4.410 0.378 4.233 -16.0 -6.4 1.2

C=C/C=C(/COC)C(=O)C(=C)C

Energy above the relaxed shape: 45.0 kcal/mol

atom x y z Fx Fy Fz
C1 -2.166 -3.035 -1.159 166.3 0.1 8.0
C2 -1.232 -2.218 -0.702 78.9 12.7 41.6
C3 -1.464 -0.989 0.084 -40.7 -22.4 -39.6
C4 -0.584 -0.122 0.528 1.3 32.4 41.3
C5 -1.083 1.134 1.310 59.7 -59.2 -13.6
O6 -0.546 2.188 0.630 8.6 78.3 19.1
C7 -0.735 3.426 1.477 -10.8 -21.1 -98.4
C8 0.886 -0.339 0.556 -10.9 19.2 9.1
O9 1.451 -0.422 1.631 3.6 -5.7 10.8
C10 1.649 -0.320 -0.661 14.1 -8.2 -116.8
C11 1.086 0.027 -1.947 31.0 -25.1 150.3
C12 3.090 -0.828 -0.607 16.4 42.5 7.8
H13 -3.054 -2.772 -1.113 -191.2 45.9 9.2
H14 -1.843 -3.875 -1.625 9.9 -56.8 -31.1
H15 -0.093 -2.490 -0.708 -52.8 5.0 -9.2
H16 -2.503 -0.689 0.207 -1.8 -6.0 0.6
H17 -0.699 1.087 2.326 0.6 -2.4 6.8
H18 -2.117 1.151 1.311 -53.7 -0.6 1.9
H19 -1.808 3.590 1.543 0.9 2.6 9.9
H20 -0.268 4.230 0.901 -5.6 -3.8 2.3
H21 -0.224 3.320 2.360 20.2 -10.1 53.2
H22 0.115 0.390 -1.884 -38.0 12.1 -11.2
H23 1.666 0.082 -2.787 29.3 -0.2 -45.1
H24 3.734 -0.218 0.097 -20.5 -7.1 -16.8
H25 3.557 -0.729 -1.608 -7.4 -8.1 13.8
H26 3.207 -1.812 -0.190 -7.3 -13.9 -4.1

Nc1ccc([C@H](N[C@H]2CO2)C(=O)O)cc1

Energy above the relaxed shape: 66.0 kcal/mol

atom x y z Fx Fy Fz
N1 -3.684 2.242 -1.525 -2.4 -4.9 1.9
C2 -2.628 1.613 -0.869 -34.0 12.3 -17.8
C3 -2.673 0.242 -0.601 -2.5 -3.8 -0.2
C4 -1.599 -0.392 0.004 -13.7 -37.7 2.3
C5 -0.452 0.319 0.352 -30.4 -159.1 20.0
C6 0.744 -0.364 0.963 1.9 12.8 -2.5
N7 1.436 -1.181 -0.052 -1.8 0.4 -0.4
C8 2.833 -1.291 0.172 0.5 1.4 0.0
C9 3.772 -1.343 -0.936 -0.5 0.4 0.3
O10 3.656 -0.158 -0.130 -0.3 -1.2 0.0
C11 0.311 -1.254 2.133 -3.3 -0.8 0.3
O12 0.026 -0.821 3.212 0.6 0.1 -0.6
O13 0.253 -2.562 1.837 0.7 0.8 0.1
C14 -0.674 1.513 0.002 285.9 176.4 88.0
C15 -1.482 2.328 -0.519 -143.6 50.5 -73.5
H16 -4.574 1.784 -1.419 -0.4 0.6 -1.2
H17 -3.755 3.230 -1.351 0.1 0.3 -0.2
H18 -3.557 -0.324 -0.863 0.5 0.2 0.1
H19 -1.667 -1.452 0.216 -4.1 -2.6 -1.2
H20 1.408 0.397 1.377 -0.5 1.8 -0.6
H21 1.249 -0.810 -0.973 0.3 0.3 -0.6
H22 3.082 -1.768 1.112 0.1 -0.3 0.4
H23 3.389 -1.246 -1.944 0.0 0.1 -0.3
H24 4.704 -1.881 -0.834 0.4 -0.3 0.0
H25 0.581 -2.634 0.922 -0.1 -0.1 -0.2
H26 0.470 2.254 0.352 -64.3 -42.4 -19.8
H27 -1.431 3.390 -0.720 11.1 -5.1 5.8